Weakest bonds of unstable molecules, computed (isolated molecules, 298.15 K, ±2 kJ/mol):

molecule: weakest bond | bond dissociation enthalpy (kJ/mol)
CC(C)(C)C1CCN([N+](=O)[O-])CC1: N-N | 205.1
O=C(O)N(C(F)F)[N+](=O)[O-]: N-N | 175.6
CS(=O)(=O)CC(=O)CO[N+](=O)[O-]: N-O | 166.5
CS(=O)(=O)c1cccnc1OO: O-O | 131.4
NC=CCOO: O-O | 185.6
CC(N)OO: O-O | 193.2
CC(=O)OCC=CC(=O)OO: O-O | 193.6
CC(=O)NC1CN([N+](=O)[O-])CCO1: N-N | 195.6